Computed reaction energies (isolated molecules, 298.15 K, from a machine-learned potential, ±3 kJ/mol)

reaction: reaction enthalpy (kJ/mol)
NC1(S)CCCN1 + ClCl -> NC1(S)NCCC1Cl + Cl: -128
NC1(S)CCCN1 + ClCl -> NC1(S)CCC(Cl)N1 + Cl: -145
NC12CCCC1OCC2 + ClCl -> NC12CCCC1OC(Cl)C2 + Cl: -139
NC12CCCC1OCC2 + ClCl -> NC12CCOC1CC(Cl)C2 + Cl: -129
NC12CCCCC1C(Cl)CCC2 -> NC12CCC=CC1CCCC2 + Cl: 70
NC12CCCCC1C(Cl)CCC2 + ClCl -> NC12CCCCC1C(Cl)CC(Cl)C2 + Cl: -108
NC12CCCCC1C(Cl)CCC2 + ClCl -> NC12CCCCC1C(Cl)(Cl)CCC2 + Cl: -113
NC12CCCCC1C(Cl)CCC2 + O -> NC12CCCCC1C(O)CCC2 + Cl: 16
NC12CCCCC1C(Cl)CCC2 -> NC12CCCC=C1CCCC2 + Cl: 64